Calculated positions (Å) and forces (eV/Å, ±0.009), one bond to hydrogen stretched or pressed. Atoms in the order of the SMILES, hydrogens last

molecule	bond	relaxed length (Å)	length (Å)	force on H, away from its neighbour (eV/Å)	energy above the relaxed shape (eV)
COC(C)=[N+]=[N-]	C4–H10	1.091	1.418	-4.326	0.970
C[Si](C)(C)C[C@@H]([SiH3])CC=O	C9–H28	1.105	1.215	-2.338	0.143

# COC(C)=[N+]=[N-]

12
positions, forces
C -0.214 0.117 1.788 0.000 0.005 -0.023
O -0.472 0.857 0.596 -0.025 -0.051 -0.015
C -0.290 0.116 -0.545 0.471 0.244 -0.022
C 1.015 0.108 -1.258 0.624 3.247 -0.753
N -1.349 -0.427 -1.053 -0.180 -0.040 -0.167
N -2.293 -0.917 -1.489 0.111 0.050 0.062
H -0.319 0.814 2.613 0.002 0.004 0.006
H 0.798 -0.291 1.779 0.001 0.004 0.003
H -0.932 -0.695 1.899 -0.006 -0.015 0.006
H 1.400 1.427 -1.609 -1.133 -4.040 1.054
H 0.945 -0.487 -2.166 0.051 0.234 -0.105
H 1.802 -0.319 -0.635 0.085 0.359 -0.048

# C[Si](C)(C)C[C@@H]([SiH3])CC=O

28
positions, forces
C -1.038 -1.461 -1.985 -0.011 0.007 0.016
Si -0.294 0.177 -1.472 -0.006 0.014 -0.022
C 0.783 0.813 -2.863 -0.005 0.009 0.005
C -1.663 1.395 -1.116 -0.005 -0.014 -0.016
C 0.810 0.036 0.046 0.019 -0.010 0.001
C 0.145 -0.341 1.388 -0.035 0.054 -0.015
Si 0.087 -2.198 1.654 -0.004 -0.016 -0.010
C 0.873 0.305 2.567 0.057 0.043 0.087
C 0.696 1.799 2.650 0.953 1.132 1.323
O -0.042 2.442 1.945 0.240 -0.118 0.246
H -1.548 -1.349 -2.944 -0.005 0.004 -0.006
H -1.769 -1.822 -1.262 0.002 0.000 0.001
H -0.276 -2.233 -2.103 0.012 -0.012 -0.006
H 1.598 0.122 -3.079 0.005 -0.003 -0.001
H 1.223 1.780 -2.609 -0.006 -0.012 -0.004
H 0.204 0.941 -3.779 0.002 0.000 0.007
H -2.254 1.584 -2.014 0.011 -0.002 0.018
H -2.341 1.024 -0.346 -0.001 0.002 -0.002
H -1.259 2.345 -0.764 0.000 0.009 0.004
H 1.647 -0.638 -0.173 -0.006 0.004 0.007
H 1.255 1.034 0.137 -0.004 -0.007 0.000
H -0.883 0.037 1.404 0.014 -0.016 0.000
H -0.521 -2.495 2.969 -0.002 0.000 -0.001
H 1.471 -2.721 1.647 0.005 -0.001 0.006
H -0.682 -2.891 0.603 0.010 0.010 0.010
H 1.949 0.102 2.527 0.003 0.001 0.007
H 0.537 -0.087 3.535 0.003 0.008 -0.001
H 1.349 2.349 3.515 -1.246 -1.088 -1.653